# Geometry and vibrations of N#C[C@H]1CCC[C@H]2NCN(/C=N/O)[C@@H]12, C9H14N4O (computed, isolated molecules, Å, at the energy minimum)

28
N#C[C@H]1CCC[C@H]2NCN(/C=N/O)[C@@H]12
C -0.7253 -2.4942 -0.4750
C 0.8022 -0.1729 0.9334
H 0.3837 1.2579 2.4672
H -1.7329 -0.6529 -2.5271
H -0.8067 -3.1466 -1.3393
C -0.7604 -0.5493 -2.0424
H -0.5676 3.1997 -0.5885
H -1.3215 -0.3439 1.1537
H 2.0947 1.1167 2.0853
N -0.8076 -1.1594 -0.7019
H 0.8646 -1.0128 1.6251
C 1.0981 1.1512 1.6467
C -0.4692 2.4088 0.1551
H -1.1296 2.6680 0.9861
H -0.4165 -4.6321 1.5471
O -0.5765 -4.3844 0.6353
H -2.0610 1.1536 -0.5291
H 0.0085 -1.0045 -2.6656
H 0.5388 0.9738 -1.8177
C -0.9715 1.1107 -0.4538
C 1.8017 -0.4174 -0.1119
N -0.5759 -2.9647 0.7096
H 1.6731 2.2090 -0.1337
C -0.6258 -0.1684 0.3300
H 1.2145 3.2549 1.1900
N -0.4672 0.8526 -1.8078
N 2.5771 -0.5771 -0.9560
C 0.9583 2.3237 0.6853

Vibrational wavenumbers, cm⁻¹: 39, 95, 97, 126, 149, 159, 189, 219, 261, 295, 311, 336, 360, 391, 408, 450, 491, 572, 599, 620, 743, 753, 779, 829, 869, 886, 900, 937, 952, 962, 977, 988, 1012, 1049, 1082, 1094, 1115, 1127, 1156, 1186, 1193, 1216, 1265, 1275, 1292, 1308, 1316, 1328, 1339, 1364, 1367, 1380, 1389, 1399, 1410, 1417, 1483, 1485, 1487, 1497, 1510, 1538, 1697, 2282, 3030, 3034, 3035, 3040, 3043, 3056, 3087, 3091, 3095, 3096, 3099, 3146, 3516, 3861
Zero-point energy: 148.7 kcal/mol
Entropy at 298.15 K (vibrations below 60 cm^-1 counted as 60): 466.7 J/(mol K)
Rotational constants (GHz): 1.141, 0.537, 0.487